Calculated bond lengths and angles (gas phase, atoms numbered as in the SMILES, hydrogens last):

CN(/C=C/C(N)=O)CC1CCC1:

bond: length (Å)
C1-N2: 1.443
N2-C3: 1.355
C3=C4: 1.352
C4-C5: 1.467
C5-N6: 1.374
C5=O7: 1.222
N2-C8: 1.453
C8-C9: 1.514
C9-C10: 1.545
C10-C11: 1.545
C11-C12: 1.545
C12-C9: 1.546
C1-H13: 1.095
C1-H14: 1.090
C1-H15: 1.087
C3-H16: 1.084
C4-H17: 1.080
N6-H18: 1.002
N6-H19: 1.004
C8-H20: 1.092
C8-H21: 1.093
C9-H22: 1.093
C10-H23: 1.088
C10-H24: 1.091
C11-H25: 1.089
C11-H26: 1.087
C12-H27: 1.091
C12-H28: 1.087

angle: value (degrees)
C1-N2-C3: 118.8
C1-N2-C8: 117.6
C3-N2-C8: 118.9
N2-C3-C4: 127.3
C3-C4-C5: 117.8
C4-C5-N6: 114.9
C4-C5-O7: 124.2
N6-C5-O7: 120.8
N2-C8-C9: 113.3
C8-C9-C10: 118.3
C8-C9-C12: 118.6
C10-C9-C12: 88.3
C9-C10-C11: 88.1
C10-C11-C12: 88.3

CN(/C=C\C(N)=O)CC1CCC1:

bond: length (Å)
C1-N2: 1.446
N2-C3: 1.351
C3=C4: 1.360
C4-C5: 1.464
C5-N6: 1.376
C5=O7: 1.225
N2-C8: 1.449
C8-C9: 1.514
C9-C10: 1.544
C10-C11: 1.545
C11-C12: 1.545
C12-C9: 1.545
C1-H13: 1.088
C1-H14: 1.088
C1-H15: 1.090
C3-H16: 1.086
C4-H17: 1.081
N6-H18: 1.004
N6-H19: 1.002
C8-H20: 1.093
C8-H21: 1.093
C9-H22: 1.092
C10-H23: 1.087
C10-H24: 1.092
C11-H25: 1.089
C11-H26: 1.087
C12-H27: 1.091
C12-H28: 1.088

angle: value (degrees)
C1-N2-C3: 123.1
C1-N2-C8: 117.3
C3-N2-C8: 119.1
N2-C3-C4: 130.3
C3-C4-C5: 127.0
C4-C5-N6: 114.4
C4-C5-O7: 124.9
N6-C5-O7: 120.5
N2-C8-C9: 112.4
C8-C9-C10: 117.9
C8-C9-C12: 118.6
C10-C9-C12: 88.4
C9-C10-C11: 88.1
C10-C11-C12: 88.4

CN(/C=C/C(N)=O)CF:

bond: length (Å)
C1-N2: 1.448
N2-C3: 1.370
C3=C4: 1.344
C4-C5: 1.474
C5-N6: 1.368
C5=O7: 1.220
N2-C8: 1.408
C8-F9: 1.399
C1-H10: 1.087
C1-H11: 1.092
C1-H12: 1.089
C3-H13: 1.083
C4-H14: 1.080
N6-H15: 1.002
N6-H16: 1.003
C8-H17: 1.087
C8-H18: 1.087

angle: value (degrees)
C1-N2-C3: 118.9
C1-N2-C8: 118.0
C3-N2-C8: 118.6
N2-C3-C4: 126.6
C3-C4-C5: 117.9
C4-C5-N6: 114.7
C4-C5-O7: 123.8
N6-C5-O7: 121.4
N2-C8-F9: 111.9

CN(/C=C\C(N)=O)CF:

bond: length (Å)
C1-N2: 1.457
N2-C3: 1.368
C3=C4: 1.351
C4-C5: 1.472
C5-N6: 1.371
C5=O7: 1.221
N2-C8: 1.409
C8-F9: 1.400
C1-H10: 1.085
C1-H11: 1.090
C1-H12: 1.087
C3-H13: 1.083
C4-H14: 1.081
N6-H15: 1.002
N6-H16: 1.004
C8-H17: 1.087
C8-H18: 1.086

angle: value (degrees)
C1-N2-C3: 121.9
C1-N2-C8: 116.7
C3-N2-C8: 117.3
N2-C3-C4: 130.5
C3-C4-C5: 128.2
C4-C5-N6: 114.1
C4-C5-O7: 124.7
N6-C5-O7: 121.1
N2-C8-F9: 111.8

CN(/C=C\C(N)=O)COc1ccccc1:

bond: length (Å)
C1-N2: 1.452
N2-C3: 1.352
C3=C4: 1.359
C4-C5: 1.467
C5-N6: 1.371
C5=O7: 1.224
N2-C8: 1.445
C8-O9: 1.414
O9-C10: 1.367
C10:C11: 1.392
C11:C12: 1.395
C12:C13: 1.387
C13:C14: 1.393
C14:C15: 1.386
C15:C10: 1.395
C1-H16: 1.086
C1-H17: 1.091
C1-H18: 1.089
C3-H19: 1.085
C4-H20: 1.081
N6-H21: 1.004
N6-H22: 1.002
C8-H23: 1.086
C8-H24: 1.085
C11-H25: 1.080
C12-H26: 1.081
C13-H27: 1.080
C14-H28: 1.081
C15-H29: 1.081

angle: value (degrees)
C1-N2-C3: 119.7
C1-N2-C8: 116.4
C3-N2-C8: 123.3
N2-C3-C4: 130.1
C3-C4-C5: 126.9
C4-C5-N6: 114.2
C4-C5-O7: 124.9
N6-C5-O7: 120.7
N2-C8-O9: 110.2
C8-O9-C10: 117.8
O9-C10-C11: 124.6
O9-C10-C15: 115.2
C11-C10-C15: 120.2
C10-C11-C12: 119.1

CN(/C=C/C(N)=O)C[SiH3]:

bond: length (Å)
C1-N2: 1.444
N2-C3: 1.349
C3=C4: 1.354
C4-C5: 1.465
C5-N6: 1.374
C5=O7: 1.223
N2-C8: 1.452
C8-Si9: 1.892
C1-H10: 1.092
C1-H11: 1.092
C1-H12: 1.086
C3-H13: 1.083
C4-H14: 1.080
N6-H15: 1.002
N6-H16: 1.004
C8-H17: 1.092
C8-H18: 1.092
Si9-H19: 1.476
Si9-H20: 1.473
Si9-H21: 1.477

angle: value (degrees)
C1-N2-C3: 121.4
C1-N2-C8: 117.2
C3-N2-C8: 121.2
N2-C3-C4: 127.8
C3-C4-C5: 117.5
C4-C5-N6: 114.9
C4-C5-O7: 124.3
N6-C5-O7: 120.8
N2-C8-Si9: 112.8